**Enthalpies of isomers of C16H31OPS2 (calculated, gas phase, 298.15 K, ±1.3 kJ/mol)**

isomer: relative enthalpy (kJ/mol)
- CC[C@@]12C[C@@H](P(C)C)SCC[C@H]1CCC[C@H](CCO)S2: 0
- CC[C@@]12C[C@@H](P(C)C)SCC[C@H]1CCC[C@@H](CCO)S2: 7
- CC[C@@]12C[C@@H](P(C)C)SCC[C@@H]1CCC[C@H](CCO)S2: 10
- CC[C@@]12C[C@@H](P(C)C)SCC[C@@H]1CCC[C@@H](CCO)S2: 10